**Isomers, calculated (gas phase, 298.15 K)**

C4H6FNO2 (±0.8 kJ/mol):

| isomer | relative enthalpy (kJ/mol) |
| --- | --- |
| NC(=O)[C@@H]1O[C@H]1CF | 0.0 |
| NC(=O)[C@@H]1O[C@@H]1CF | 0.3 |

C8H18N2O (±0.9 kJ/mol):

| isomer | relative enthalpy (kJ/mol) |
| --- | --- |
| CCO[C@@H]1CCC[C@@H](NC)N1 | 0.0 |
| CCO[C@@H]1CCC[C@H](NC)N1 | 4.7 |

C8H12O (±0.8 kJ/mol):

| isomer | relative enthalpy (kJ/mol) |
| --- | --- |
| C=C/C=C/C=C/COC | 0.0 |
| C=C/C=C\C=C\COC | 5.7 |
| C=C/C=C/C=C\COC | 6.2 |
| C=C/C=C\C=C/COC | 13.5 |

C3H6FNO3S (±0.8 kJ/mol):

| isomer | relative enthalpy (kJ/mol) |
| --- | --- |
| C[S@@](=O)[C@H](NF)C(=O)O | 0.0 |
| C[S@@](=O)[C@@H](NF)C(=O)O | 11.9 |

C8H13N2P (±0.9 kJ/mol):

| isomer | relative enthalpy (kJ/mol) |
| --- | --- |
| C=C[C@@H](C#N)N/C=C/P(C)C | 0.0 |
| C=C[C@@H](C#N)N/C=C\P(C)C | 1.9 |

C5H6N2O3 (±1.9 kJ/mol):

| isomer | relative enthalpy (kJ/mol) |
| --- | --- |
| O=C(O)c1c[nH]c(CO)n1 | 0.0 |
| O=C(O)c1nc(CO)c[nH]1 | 4.7 |
| COc1nc(C(=O)O)c[nH]1 | 21.5 |
| CC(=O)Oc1c[nH]c(O)n1 | 26.9 |
| COC(=O)c1c[nH]c(O)n1 | 27.6 |
| CC(=O)Oc1nc(O)c[nH]1 | 33.8 |
| COc1c[nH]c(C(=O)O)n1 | 35.2 |
| COC(=O)c1nc(O)c[nH]1 | 35.8 |
| O=C(O)c1cc(CO)n[nH]1 | 59.3 |
| COC(=O)c1cc(O)n[nH]1 | 80.8 |
| COc1cc(C(=O)O)[nH]n1 | 84.4 |
| COC(=O)c1cc(O)[nH]n1 | 104.8 |